## Bond strengths (computed, gas phase, 298.15 K, from a machine-learned potential, ±2 kJ/mol)

### COC(=O)OCc1ccc(C)cc1

bond: radicals formed | bond dissociation enthalpy (kJ/mol)
C-H: COC(=O)OCc1[c]cc(C)cc1 + hydrogen atom, [H] | 471.6
C-H: COC(=O)OCc1c[c]c(C)cc1 + hydrogen atom, [H] | 471.0
C-C: COC(=O)OCc1cc[c]cc1 + methyl radical, [CH3] | 432.4
C-C: [CH2]OC(=O)OC + Cc1cc[c]cc1 | 429.7
C-O: CO[C]=O + Cc1ccc(C[O])cc1 | 429.0
C-O: methoxy radical, C[O] + Cc1ccc(CO[C]=O)cc1 | 427.0
C-H: [CH2]OC(=O)OCc1ccc(C)cc1 + hydrogen atom, [H] | 417.4
C-H: COC(=O)O[CH]c1ccc(C)cc1 + hydrogen atom, [H] | 375.5
C-H: [CH2]c1ccc(COC(=O)OC)cc1 + hydrogen atom, [H] | 374.3
C-O: methyl radical, [CH3] + Cc1ccc(COC([O])=O)cc1 | 366.9
C-O: COC([O])=O + [CH2]c1ccc(C)cc1 | 321.7

### COC(=O)OCc1ccc(Cl)cc1

C-H: COC(=O)OCc1c[c]c(Cl)cc1 + hydrogen atom, [H] | 479.3
C-H: COC(=O)OCc1[c]cc(Cl)cc1 + hydrogen atom, [H] | 473.4
C-C: [CH2]OC(=O)OC + Clc1cc[c]cc1 | 430.9
C-O: methoxy radical, C[O] + O=[C]OCc1ccc(Cl)cc1 | 429.0
C-O: CO[C]=O + [O]Cc1ccc(Cl)cc1 | 428.9
C-H: [CH2]OC(=O)OCc1ccc(Cl)cc1 + hydrogen atom, [H] | 418.1
C-Cl: COC(=O)OCc1cc[c]cc1 + chlorine atom, [Cl] | 405.9
C-O: methyl radical, [CH3] + [O]C(=O)OCc1ccc(Cl)cc1 | 369.5
C-H: COC(=O)O[CH]c1ccc(Cl)cc1 + hydrogen atom, [H] | 361.6
C-O: COC([O])=O + [CH2]c1ccc(Cl)cc1 | 320.7